A distorted molecule, computed positions (Å), relaxed positions (Å), forces (kcal/mol/Å, ±0.2) and work on the way back, half of force times distance (kcal/mol). Atoms in the order of the SMILES, hydrogens last

COC/C=C\C(=O)OCc1ccc(C#N)cc1:

atom x y z x0 y0 z0 Fx Fy Fz work
C1 -0.340 -5.149 -1.016 -0.424 -5.199 -1.162 -52.0 -8.4 -97.7 9.5
O2 -0.225 -4.495 0.172 -0.175 -4.654 0.112 72.5 -254.5 20.8 21.4
C3 -0.525 -3.324 0.212 -0.528 -3.289 0.161 -82.6 273.1 2.3 4.8
C4 -0.300 -2.743 1.712 -0.223 -2.803 1.539 -7.6 -155.5 -192.5 21.0
C5 -0.435 -1.537 1.942 -0.386 -1.560 2.007 -6.1 83.9 96.7 2.0
C6 -0.983 -0.453 1.259 -0.912 -0.472 1.171 30.2 10.3 -88.2 4.9
O7 -1.245 -0.602 0.039 -1.269 -0.577 0.019 -10.6 34.6 62.4 -0.1
O8 -0.841 0.720 1.958 -0.954 0.687 1.858 -55.2 -7.7 -81.7 7.3
C9 -1.448 1.788 1.009 -1.431 1.824 1.114 -2.8 73.6 130.4 8.1
C10 -0.405 2.502 0.315 -0.334 2.434 0.288 86.4 0.3 -49.8 3.7
C11 -0.229 2.185 -1.056 -0.245 2.178 -1.078 114.4 97.6 40.5 -1.7
C12 0.885 2.696 -1.879 0.772 2.744 -1.834 -100.8 -28.2 40.3 5.9
C13 1.750 3.516 -1.186 1.714 3.568 -1.217 -34.0 -27.7 -68.3 1.0
C14 2.709 4.097 -1.988 2.765 4.159 -1.995 168.2 87.2 -63.8 7.6
N15 3.698 4.608 -2.500 3.612 4.639 -2.623 -112.5 -55.5 48.6 1.0
C16 1.615 3.818 0.119 1.636 3.825 0.153 -91.4 -68.1 38.6 -0.5
C17 0.648 3.310 0.985 0.612 3.259 0.896 -50.0 -54.6 -173.5 10.0
H18 -0.224 -6.268 -1.109 -0.142 -6.247 -1.126 10.2 32.9 25.8 0.5
H19 -1.367 -4.966 -1.446 -1.483 -5.120 -1.424 0.0 -10.0 21.6 1.0
H20 0.115 -4.659 -1.932 0.165 -4.691 -1.931 23.2 -5.6 32.1 0.7
H21 -0.044 -2.716 -0.608 0.031 -2.714 -0.586 17.5 3.6 21.9 0.9
H22 -1.568 -2.994 -0.162 -1.590 -3.152 -0.072 6.6 -24.3 21.3 2.8
H23 0.076 -3.563 2.221 0.172 -3.562 2.203 17.7 -16.6 43.7 0.4
H24 -0.139 -1.437 2.915 -0.131 -1.315 3.026 11.2 39.8 62.7 6.0
H25 -2.303 1.542 0.374 -2.265 1.518 0.488 6.5 -13.4 16.6 1.2
H26 -1.665 2.601 1.927 -1.774 2.519 1.875 -13.8 -49.6 -54.8 4.2
H27 -0.779 1.536 -1.526 -0.968 1.524 -1.542 -82.6 -78.7 -49.0 8.7
H28 0.688 2.519 -2.965 0.843 2.550 -2.895 30.3 7.3 23.4 3.3
H29 2.305 4.361 0.496 2.369 4.467 0.619 105.7 88.0 59.4 11.7
H30 0.495 3.412 1.947 0.546 3.460 1.957 1.3 26.1 110.2 1.2

Sum of the work: 148.8 kcal/mol. Energy above the relaxed shape: 145.0 kcal/mol